Computed proton affinities (gas phase, 298.15 K, ±0.5 kcal/mol)

**CS(=O)NC(N)=S**

ion formed,atom,proton affinity (kcal/mol)
CS(=O)NC(N)=[SH+],S,213.3
CS(=[OH+])NC(N)=S,O,207.3

**CSNC(=S)NC(=O)O**

ion formed,atom,proton affinity (kcal/mol)
CSNC(=[SH+])NC(=O)O,S,213.5
CSNC(=S)NC(O)=[OH+],O,206.6
C[SH+]NC(=S)NC(=O)O,S,196.0

**CSNC(=S)NC(C)C**

ion formed,atom,proton affinity (kcal/mol)
CSNC(=[SH+])NC(C)C,S,221.0

**CSNC(=S)NO**

ion formed,atom,proton affinity (kcal/mol)
CSNC(=[SH+])NO,S,212.7
C[SH+]NC(=S)NO,S,192.7